Reaction thermochemistry (calculated, isolated molecules, 298.15 K, ±0.02 eV)

| reaction | reaction enthalpy (eV) | ΔG (eV) |
| --- | --- | --- |
| CSC(Cl)Cl + OO -> CS(=O)C(Cl)Cl + O | -2.161 | -2.097 |
| CSC(Cl)Cl + O -> CSC(O)Cl + Cl | -0.085 | -0.065 |
| CSC(Cl)Cl + ClCl -> ClCSC(Cl)Cl + Cl | -1.109 | -1.081 |
| CSC(Cl)Cl + ClCl -> CSC(Cl)(Cl)Cl + Cl | -0.958 | -0.923 |
| ClC(Cl)Br + Cl -> ClC(Cl)Cl + Br | 0.056 | 0.084 |
| ClC(Cl)Br + ClCl -> ClC(Cl)(Cl)Br + Cl | -0.872 | -0.812 |
| ClC(Cl)Br + O -> OC(Cl)Br + Cl | -0.223 | -0.197 |
| ClC(Cl)Br + N -> NC(Cl)Cl + Br | -0.316 | -0.289 |
| ClC(Cl)C1CC1 + O -> OC(Cl)C1CC1 + Cl | -0.022 | 0.006 |
| ClC(Cl)C1CC1 + [H][H] -> CC(C)C(Cl)Cl | -1.653 | -1.299 |
| ClC(Cl)C1CC1 + ClCl -> ClC(Cl)(Cl)C1CC1 + Cl | -1.034 | -0.988 |
| ClC(Cl)C1CC1 + ClCl -> ClC(Cl)C1CC1Cl + Cl | -1.156 | -1.130 |
| ClC(Cl)C1CC1 + [H][H] -> CCCC(Cl)Cl | -1.580 | -1.246 |
| ClC(Cl)C1CC1 + C -> CC1CC1 + ClCCl | 0.319 | 0.247 |
| ClC(Cl)C1CC1 -> ClC=C1CC1 + Cl | 1.004 | 0.530 |
| ClC(Cl)C1CCC1 -> ClC=C1CCC1 + Cl | 0.614 | 0.135 |
| ClC(Cl)C1CCC1 + O -> OC(Cl)C1CCC1 + Cl | -0.006 | 0.016 |
| ClC(Cl)C1CCC1 + [H][H] -> CCCCC(Cl)Cl | -1.432 | -1.133 |
| ClC(Cl)C1CCC1 + C -> CC1CCC1 + ClCCl | 0.369 | 0.294 |
| ClC(Cl)C1CCC1 + ClCl -> ClC(Cl)(Cl)C1CCC1 + Cl | -1.063 | -1.020 |
| ClC(Cl)C1CCC1 + [H][H] -> CCC(C)C(Cl)Cl | -1.484 | -1.155 |
| ClC(Cl)C1CCC1 + ClCl -> ClC1CC(C(Cl)Cl)C1 + Cl | -1.358 | -1.340 |